Bond dissociation enthalpies of CC(=O)ON1CCC(N)CC1 (calculated, isolated molecules, 298.15 K, from a machine-learned potential, ±0.5 kcal/mol)

| bond | radicals formed | bond dissociation enthalpy (kcal/mol) |
| --- | --- | --- |
| N-O | CC([O])=O + NC1CC[N]CC1 | 54.6 |
| C-O | C[C]=O + NC1CCN([O])CC1 | 65.7 |
| C-N | CC(=O)ON1CC[CH]CC1 + [NH2] | 86.0 |
| C-C | [CH3] + NC1CCN(O[C]=O)CC1 | 91.3 |
| C-H | CC(=O)ON1CC[C](N)CC1 + [H] | 91.8 |
| C-H | CC(=O)ON1[CH]CC(N)CC1 + [H] | 94.5 |
| C-H | [CH2]C(=O)ON1CCC(N)CC1 + [H] | 97.7 |
| N-H | CC(=O)ON1CCC([NH])CC1 + [H] | 100.3 |
| C-H | CC(=O)ON1C[CH]C(N)CC1 + [H] | 101.3 |